## Computed conformers (gas phase, atoms numbered as in the SMILES, hydrogens last, ±0.1 kcal/mol)

### C/C=C\[C@@]1(Br)COc2onnc2C[C@@H]1S(N)(=O)=O

conformer	shape	energy above the lowest (kcal/mol)
1	C2-C3-C4-Br5 -60°; C13-C14-S15-N16 -46°; C14-S15-N16-H29 131°	0.00
2	C2-C3-C4-Br5 172°; C13-C14-S15-N16 -45°; C14-S15-N16-H29 -103°	0.88
3	C2-C3-C4-Br5 17°; C13-C14-S15-N16 -47°; C14-S15-N16-H29 130°	1.80
4	C2-C3-C4-Br5 21°; C13-C14-S15-N16 71°; C14-S15-N16-H29 109°	2.05
5	C2-C3-C4-Br5 -177°; C13-C14-S15-N16 -43°; C14-S15-N16-H29 126°	2.81

### O=CCOC(=O)OCC(F)F

conformer	shape	energy above the lowest (kcal/mol)
1	O1-C2-C3-O4 -1°; C2-C3-O4-C5 73°; C3-O4-C5-O6 7°; O4-C5-O7-C8 178°; C5-O7-C8-C9 79°	0.00
2	O1-C2-C3-O4 1°; C2-C3-O4-C5 -73°; C3-O4-C5-O6 -8°; O4-C5-O7-C8 -179°; C5-O7-C8-C9 -178°	0.32
3	O1-C2-C3-O4 173°; C2-C3-O4-C5 175°; C3-O4-C5-O6 0°; O4-C5-O7-C8 -179°; C5-O7-C8-C9 -80°	1.13
4	O1-C2-C3-O4 -1°; C2-C3-O4-C5 74°; C3-O4-C5-O6 7°; O4-C5-O7-C8 -176°; C5-O7-C8-C9 102°	1.43
5	O1-C2-C3-O4 -1°; C2-C3-O4-C5 73°; C3-O4-C5-O6 7°; O4-C5-O7-C8 -180°; C5-O7-C8-C9 174°	1.72

### CN(C)C(=N)CCN

conformer	shape	energy above the lowest (kcal/mol)
1	C1-N2-C4-N5 150°; N2-C4-C6-C7 -65°; C4-C6-C7-N8 -57°; C6-C7-N8-H20 58°	0.00
2	C1-N2-C4-N5 6°; N2-C4-C6-C7 -159°; C4-C6-C7-N8 65°; C6-C7-N8-H20 64°	0.69
3	C1-N2-C4-N5 -9°; N2-C4-C6-C7 -171°; C4-C6-C7-N8 70°; C6-C7-N8-H20 -63°	0.80
4	C1-N2-C4-N5 153°; N2-C4-C6-C7 92°; C4-C6-C7-N8 -179°; C6-C7-N8-H20 -66°	1.04
5	C1-N2-C4-N5 8°; N2-C4-C6-C7 -173°; C4-C6-C7-N8 177°; C6-C7-N8-H20 -177°	1.23

### CCOC(=O)OCc1ccc([N+](=O)[O-])cc1

conformer	shape	energy above the lowest (kcal/mol)
1	C1-C2-O3-C4 80°; C2-O3-C4-O5 2°; O3-C4-O6-C7 177°; C4-O6-C7-C8 -81°; O6-C7-C8-C9 104°	0.00
2	C1-C2-O3-C4 179°; C2-O3-C4-O5 0°; O3-C4-O6-C7 176°; C4-O6-C7-C8 -79°; O6-C7-C8-C9 110°	0.04
3	C1-C2-O3-C4 -81°; C2-O3-C4-O5 -2°; O3-C4-O6-C7 -177°; C4-O6-C7-C8 78°; O6-C7-C8-C9 64°	0.05
4	C1-C2-O3-C4 83°; C2-O3-C4-O5 2°; O3-C4-O6-C7 -176°; C4-O6-C7-C8 83°; O6-C7-C8-C9 -100°	0.09
5	C1-C2-O3-C4 82°; C2-O3-C4-O5 2°; O3-C4-O6-C7 -176°; C4-O6-C7-C8 79°; O6-C7-C8-C9 69°	0.11

### C=C[C@@H](C=O)O/C=C/F

conformer	shape	energy above the lowest (kcal/mol)
1	C1-C2-C3-C4 -114°; C2-C3-C4-O5 -88°; C2-C3-O6-C7 173°; C3-O6-C7-C8 -1°	0.00
2	C1-C2-C3-C4 106°; C2-C3-C4-O5 -97°; C2-C3-O6-C7 173°; C3-O6-C7-C8 -1°	0.88
3	C1-C2-C3-C4 95°; C2-C3-C4-O5 -76°; C2-C3-O6-C7 74°; C3-O6-C7-C8 -4°	1.28
4	C1-C2-C3-C4 -111°; C2-C3-C4-O5 -77°; C2-C3-O6-C7 78°; C3-O6-C7-C8 162°	1.32
5	C1-C2-C3-C4 115°; C2-C3-C4-O5 -77°; C2-C3-O6-C7 68°; C3-O6-C7-C8 141°	1.80

### C=CO[C@@H](/C=C/P(C)C)OC

conformer	shape	energy above the lowest (kcal/mol)
1	C1-C2-O3-C4 -175°; C2-O3-C4-C5 -63°; O3-C4-C5-C6 133°; C5-C6-P7-C8 -132°; O3-C4-O10-C11 63°	0.00
2	C1-C2-O3-C4 180°; C2-O3-C4-C5 -62°; O3-C4-C5-C6 130°; C5-C6-P7-C8 125°; O3-C4-O10-C11 64°	0.01
3	C1-C2-O3-C4 169°; C2-O3-C4-C5 171°; O3-C4-C5-C6 -7°; C5-C6-P7-C8 130°; O3-C4-O10-C11 -61°	0.37
4	C1-C2-O3-C4 8°; C2-O3-C4-C5 165°; O3-C4-C5-C6 146°; C5-C6-P7-C8 129°; O3-C4-O10-C11 -48°	0.47
5	C1-C2-O3-C4 -10°; C2-O3-C4-C5 -62°; O3-C4-C5-C6 143°; C5-C6-P7-C8 126°; O3-C4-O10-C11 60°	0.97